## Conformers of O=[N+]([O-])CC(=S)OCc1ccc([N+](=O)[O-])cc1, computed (gas phase, atoms numbered as in the SMILES, hydrogens last, from a machine-learned potential, ±0.4 kJ/mol)

conformer,shape,energy above the lowest (kJ/mol)
1,O1-N2-C4-C5 123°; N2-C4-C5-S6 142°; C4-C5-O7-C8 177°; C5-O7-C8-C9 -75°; O7-C8-C9-C10 144°,0.00
2,O1-N2-C4-C5 -136°; N2-C4-C5-S6 -135°; C4-C5-O7-C8 -175°; C5-O7-C8-C9 166°; O7-C8-C9-C10 132°,2.01
3,O1-N2-C4-C5 -134°; N2-C4-C5-S6 -139°; C4-C5-O7-C8 -176°; C5-O7-C8-C9 166°; O7-C8-C9-C10 140°,2.03
4,O1-N2-C4-C5 -119°; N2-C4-C5-S6 -142°; C4-C5-O7-C8 177°; C5-O7-C8-C9 -81°; O7-C8-C9-C10 -53°,3.58